Conformers, computed (isolated molecules, atoms numbered as in the SMILES, hydrogens last, from a machine-learned potential, ±0.4 kJ/mol)

C=C[C@H](CO)OC/C=C/P(C)C

conformer,shape,ΔE (kJ/mol)
1,C1-C2-C3-C4 -118°; C2-C3-C4-O5 -179°; C3-C4-O5-H19 50°; C2-C3-O6-C7 -68°; C3-O6-C7-C8 -66°,0.00
2,C1-C2-C3-C4 -119°; C2-C3-C4-O5 -179°; C3-C4-O5-H19 49°; C2-C3-O6-C7 -74°; C3-O6-C7-C8 -179°; hydrogen bond O5-H···O6 2.24 Å,0.35
3,C1-C2-C3-C4 -117°; C2-C3-C4-O5 -179°; C3-C4-O5-H19 49°; C2-C3-O6-C7 -74°; C3-O6-C7-C8 178°; hydrogen bond O5-H···O6 2.25 Å,0.38
4,C1-C2-C3-C4 -118°; C2-C3-C4-O5 -178°; C3-C4-O5-H19 50°; C2-C3-O6-C7 -71°; C3-O6-C7-C8 -173°,2.90
5,C1-C2-C3-C4 -122°; C2-C3-C4-O5 -63°; C3-C4-O5-H19 -51°; C2-C3-O6-C7 -65°; C3-O6-C7-C8 -177°,4.28

C=C[C@H](CO)OC/C=C/SC

conformer,shape,ΔE (kJ/mol)
1,C1-C2-C3-C4 -116°; C2-C3-C4-O5 -179°; C3-C4-O5-H18 49°; C2-C3-O6-C7 -74°; C3-O6-C7-C8 178°; hydrogen bond O5-H···O6 2.25 Å,0.00
2,C1-C2-C3-C4 -122°; C2-C3-C4-O5 -62°; C3-C4-O5-H18 -54°; C2-C3-O6-C7 -65°; C3-O6-C7-C8 -171°,3.01
3,C1-C2-C3-C4 -124°; C2-C3-C4-O5 -63°; C3-C4-O5-H18 -53°; C2-C3-O6-C7 -71°; C3-O6-C7-C8 -82°,3.53
4,C1-C2-C3-C4 -122°; C2-C3-C4-O5 -62°; C3-C4-O5-H18 -52°; C2-C3-O6-C7 -65°; C3-O6-C7-C8 -175°,3.98
5,C1-C2-C3-C4 -105°; C2-C3-C4-O5 -180°; C3-C4-O5-H18 49°; C2-C3-O6-C7 -72°; C3-O6-C7-C8 87°; hydrogen bond O5-H···O6 2.23 Å,4.16

C=C[C@H](CO)OC/C=C\SC

conformer,shape,ΔE (kJ/mol)
1,C1-C2-C3-C4 -125°; C2-C3-C4-O5 -178°; C3-C4-O5-H18 49°; C2-C3-O6-C7 -78°; C3-O6-C7-C8 -76°; hydrogen bond O5-H···O6 2.25 Å,0.00
2,C1-C2-C3-C4 -131°; C2-C3-C4-O5 -63°; C3-C4-O5-H18 -52°; C2-C3-O6-C7 -74°; C3-O6-C7-C8 -74°,3.28
3,C1-C2-C3-C4 -103°; C2-C3-C4-O5 -178°; C3-C4-O5-H18 50°; C2-C3-O6-C7 -87°; C3-O6-C7-C8 74°; hydrogen bond O5-H···O6 2.23 Å,7.69
4,C1-C2-C3-C4 -106°; C2-C3-C4-O5 64°; C3-C4-O5-H18 -56°; C2-C3-O6-C7 -69°; C3-O6-C7-C8 -175°,9.87